# Conformers, computed (isolated molecules, atoms numbered as in the SMILES, hydrogens last, ±0.1 kcal/mol)

## CC(=O)O[C@@H]1O[C@@H]1c1ccc(N)cc1

| conformer | shape | energy above the lowest (kcal/mol) |
| --- | --- | --- |
| 1 | C1-C2-O4-C5 -173°; C2-O4-C5-O6 150°; O6-C7-C8-C9 -12°; C10-C11-N12-H22 27° | 0.00 |
| 2 | C1-C2-O4-C5 178°; C2-O4-C5-O6 -95°; O6-C7-C8-C9 -16°; C10-C11-N12-H22 157° | 0.61 |
| 3 | C1-C2-O4-C5 -180°; C2-O4-C5-O6 -94°; O6-C7-C8-C9 -15°; C10-C11-N12-H22 27° | 0.98 |
| 4 | C1-C2-O4-C5 -2°; C2-O4-C5-O6 -74°; O6-C7-C8-C9 -22°; C10-C11-N12-H22 -157° | 5.08 |
| 5 | C1-C2-O4-C5 -1°; C2-O4-C5-O6 -75°; O6-C7-C8-C9 -22°; C10-C11-N12-H22 157° | 5.21 |

## CC(=O)O[C@@H]1O[C@H]1c1ccc(N)cc1

| conformer | shape | energy above the lowest (kcal/mol) |
| --- | --- | --- |
| 1 | C1-C2-O4-C5 177°; C2-O4-C5-O6 -93°; O6-C7-C8-C9 -157°; C10-C11-N12-H22 156° | 0.00 |
| 2 | C1-C2-O4-C5 178°; C2-O4-C5-O6 -96°; O6-C7-C8-C9 -159°; C10-C11-N12-H22 -27° | 0.07 |
| 3 | C1-C2-O4-C5 178°; C2-O4-C5-O6 167°; O6-C7-C8-C9 -162°; C10-C11-N12-H22 -157° | 0.93 |
| 4 | C1-C2-O4-C5 -174°; C2-O4-C5-O6 57°; O6-C7-C8-C9 -163°; C10-C11-N12-H22 -157° | 3.24 |
| 5 | C1-C2-O4-C5 0°; C2-O4-C5-O6 -75°; O6-C7-C8-C9 -160°; C10-C11-N12-H22 25° | 4.46 |

## CC[C@@H]1CCC(=O)[C@@H](C2CC2)C1

| conformer | shape | energy above the lowest (kcal/mol) |
| --- | --- | --- |
| 1 | C1-C2-C3-C4 -174°; C6-C8-C9-C10 -79° | 0.00 |
| 2 | C1-C2-C3-C4 -64°; C6-C8-C9-C10 -78° | 0.02 |
| 3 | C1-C2-C3-C4 -178°; C6-C8-C9-C10 174° | 2.19 |
| 4 | C1-C2-C3-C4 -63°; C6-C8-C9-C10 173° | 2.39 |
| 5 | C1-C2-C3-C4 -62°; C6-C8-C9-C10 39° | 2.68 |

## CC[C@@H]1CCC(=O)[C@H](C2CC2)C1

| conformer | shape | energy above the lowest (kcal/mol) |
| --- | --- | --- |
| 1 | C1-C2-C3-C4 -173°; C6-C8-C9-C10 158° | 0.00 |
| 2 | C1-C2-C3-C4 -63°; C6-C8-C9-C10 158° | 0.03 |
| 3 | C1-C2-C3-C4 64°; C6-C8-C9-C10 158° | 0.85 |
| 4 | C1-C2-C3-C4 -173°; C6-C8-C9-C10 -173° | 1.51 |
| 5 | C1-C2-C3-C4 -64°; C6-C8-C9-C10 -173° | 1.52 |

## C/C(=C/CCO)P(C)C

| conformer | shape | energy above the lowest (kcal/mol) |
| --- | --- | --- |
| 1 | C2-C3-C4-C5 107°; C3-C4-C5-O6 -61°; C4-C5-O6-H18 54°; C1-C2-P7-C8 72° | 0.00 |
| 2 | C2-C3-C4-C5 90°; C3-C4-C5-O6 -65°; C4-C5-O6-H18 -47°; C1-C2-P7-C8 -41° | 0.04 |
| 3 | C2-C3-C4-C5 96°; C3-C4-C5-O6 175°; C4-C5-O6-H18 61°; C1-C2-P7-C8 -36° | 1.08 |
| 4 | C2-C3-C4-C5 -108°; C3-C4-C5-O6 -61°; C4-C5-O6-H18 179°; C1-C2-P7-C8 33° | 1.43 |

## C/C(=C\CCO)P(C)C

| conformer | shape | energy above the lowest (kcal/mol) |
| --- | --- | --- |
| 1 | C2-C3-C4-C5 98°; C3-C4-C5-O6 -63°; C4-C5-O6-H18 55°; C1-C2-P7-C8 37° | 0.00 |
| 2 | C2-C3-C4-C5 101°; C3-C4-C5-O6 -63°; C4-C5-O6-H18 55°; C1-C2-P7-C8 59° | 0.07 |
| 3 | C2-C3-C4-C5 85°; C3-C4-C5-O6 60°; C4-C5-O6-H18 -63°; C1-C2-P7-C8 62° | 1.26 |
| 4 | C2-C3-C4-C5 94°; C3-C4-C5-O6 177°; C4-C5-O6-H18 -180°; C1-C2-P7-C8 41° | 1.47 |
| 5 | C2-C3-C4-C5 92°; C3-C4-C5-O6 174°; C4-C5-O6-H18 63°; C1-C2-P7-C8 40° | 1.62 |